# Computed effects of one substituent (gas phase, 298.15 K, ±2 kJ/mol)

## Bond dissociation enthalpy

| substituent | molecule | product | bond dissociation enthalpy (kJ/mol) |
| --- | --- | --- | --- |
| H | CNC(=O)NCCc1ccccc1 | C[NH] + O=[C]NCCc1ccccc1 | 394.1 |
| ethynyl | C#CCNC(=O)NCCc1ccccc1 | C#CC[NH] + O=[C]NCCc1ccccc1 | 395.6 |
| ethyl | CCCNC(=O)NCCc1ccccc1 | CCC[NH] + O=[C]NCCc1ccccc1 | 395.8 |
| formyl | O=CCNC(=O)NCCc1ccccc1 | [NH]CC=O + O=[C]NCCc1ccccc1 | 397.6 |
| carboxy | O=C(O)CNC(=O)NCCc1ccccc1 | [NH]CC(=O)O + O=[C]NCCc1ccccc1 | 400.3 |
| carbamoyl | NC(=O)CNC(=O)NCCc1ccccc1 | [NH]CC(N)=O + O=[C]NCCc1ccccc1 | 400.4 |
| methylsulfonyl | CS(=O)(=O)CNC(=O)NCCc1ccccc1 | CS(=O)(=O)C[NH] + O=[C]NCCc1ccccc1 | 408.1 |
| dimethylamino | CN(C)CNC(=O)NCCc1ccccc1 | CN(C)C[NH] + O=[C]NCCc1ccccc1 | 409.0 |

## Proton affinity

| substituent | molecule | product | proton affinity (kJ/mol) |
| --- | --- | --- | --- |
| trifluoromethyl | O=S(=O)(NCCO)c1cccc(C(F)(F)F)c1 | O=S(=[OH+])(NCCO)c1cccc(C(F)(F)F)c1 | 858.5 |
| carboxy | O=C(O)c1cccc(S(=O)(=O)NCCO)c1 | O=C(O)c1cccc(S(=O)(=[OH+])NCCO)c1 | 863.3 |
| methyl | Cc1cccc(S(=O)(=O)NCCO)c1 | Cc1cccc(S(=O)(=[OH+])NCCO)c1 | 866.8 |
| ethynyl | C#Cc1cccc(S(=O)(=O)NCCO)c1 | C#Cc1cccc(S(=O)(=[OH+])NCCO)c1 | 870.0 |
| cyclopropyl | O=S(=O)(NCCO)c1cccc(C2CC2)c1 | O=S(=[OH+])(NCCO)c1cccc(C2CC2)c1 | 884.6 |
| hydroxymethyl | O=S(=O)(NCCO)c1cccc(CO)c1 | O=S(=[OH+])(NCCO)c1cccc(CO)c1 | 885.4 |
| dimethylamino | CN(C)c1cccc(S(=O)(=O)NCCO)c1 | CN(C)c1cccc(S(=O)(=[OH+])NCCO)c1 | 888.4 |
| acetamido | CC(=O)Nc1cccc(S(=O)(=O)NCCO)c1 | CC(=O)Nc1cccc(S(=O)(=[OH+])NCCO)c1 | 891.6 |

| substituent | molecule | product | proton affinity (kJ/mol) |
| --- | --- | --- | --- |
| H | OCc1cncnc1 | OCc1cnc[nH+]c1 | 910.8 |
| acetoxy | CC(=O)Oc1ncc(CO)cn1 | CC(=O)Oc1ncc(CO)c[nH+]1 | 930.6 |
| methyl | Cc1ncc(CO)cn1 | Cc1ncc(CO)c[nH+]1 | 931.5 |
| methylthio | CSc1ncc(CO)cn1 | CSc1ncc(CO)c[nH+]1 | 932.6 |
| amino | Nc1ncc(CO)cn1 | Nc1ncc(CO)c[nH+]1 | 932.9 |
| methoxycarbonyl | COC(=O)c1ncc(CO)cn1 | COC(=O)c1ncc(CO)c[nH+]1 | 936.0 |
| carbamoyl | NC(=O)c1ncc(CO)cn1 | NC(=O)c1ncc(CO)c[nH+]1 | 941.8 |
| tert-butyl | CC(C)(C)c1ncc(CO)cn1 | CC(C)(C)c1ncc(CO)c[nH+]1 | 947.9 |